# Computed enthalpies of isomers (isolated molecules, 298.15 K)

## C13H17NO3 (±1.1 kJ/mol)

isomer: ΔH relative to the lowest isomer listed (kJ/mol)
CO/C(Cc1ccc(OC)cc1)=N/CC(C)=O: 0.0
CO/C(Cc1ccc(OC)cc1)=N\CC(C)=O: 18.0

## C4H4FNO2S (±0.8 kJ/mol)

O=C1NC(=O)[C@@H](S)[C@@H]1F: 0.0
O=C1NC(=O)[C@H](F)[C@@H]1S: 5.8

## C8H14F2N2O2 (±1 kJ/mol)

NC[C@@H]1CCC[C@H](C(F)(F)[N+](=O)[O-])C1: 0.0
NC[C@@H]1CCC[C@@H](C(F)(F)[N+](=O)[O-])C1: 8.5

## C2H7N3Si (±1.2 kJ/mol)

[SiH3][C@@H]1CN=NN1: 0.0
[N-]=[N+]=NCC[SiH3]: 10.2

## C13H14O2 (±3 kJ/mol)

O=C(O)C[C@@H]1CCC=C1c1ccccc1: 0.0
CC(=O)OC1=CCC[C@@H]1c1ccccc1: 46.2
C=C(C)/C=C/C(=O)OCc1ccccc1: 95.5
O=CCC(=O)/C=C/CCc1ccccc1: 116.5
Cc1ccc(C(=O)C(=O)C2CCC2)cc1: 128.7
COCc1cccc(Cc2ccco2)c1: 150.0
c1coc([C@@H]2CC[C@H](c3ccco3)C2)c1: 152.4
CC(=O)/C=C/[C@@H]1C[C@@H]1Oc1ccccc1: 201.5
C=C/C=C/[C@@H](C=O)c1ccc(OC)cc1: 210.2
O=C(/C=C/Cc1ccccc1)C[C@@H]1CO1: 212.8
COc1ccc(C#CCCC(C)=O)cc1: 223.6
CC#C/C=C(\O)Cc1ccc(OC)cc1: 248.6

## C11H10BrFO (±1 kJ/mol)

C=C(CO/C=C\Br)c1ccc(F)cc1: 0.0
C=C(CO/C=C/Br)c1ccc(F)cc1: 1.9

## C10H9N3OS (±3 kJ/mol)

CC(=O)NC(=S)Nc1ccc(C#N)cc1: 0.0
Nc1scnc1NC(=O)c1ccccc1: 17.0
Nc1cnccc1C(=O)Nc1cccs1: 38.9

## C13H16O3 (±1.1 kJ/mol)

Cc1ccc(C(=O)/C=C/[C@@H](O)CCO)cc1: 0.0
Cc1ccc(C(=O)/C=C\[C@@H](O)CCO)cc1: 1.7